**Proton affinities, calculated (isolated molecules, 298.15 K, ±0.4 kcal/mol)**

CC(=O)CC(C)S

ion formed: atom, proton affinity (kcal/mol)
CC(=[OH+])CC(C)S: O, 204.8
CC(=O)CC(C)[SH2+]: S, 197.9

O=C(CCF)SCO

OCSC(=[OH+])CCF: O, 197.7
O=C(CCF)[SH+]CO: S, 184.3